## Enthalpies of isomers (computed, gas phase, 298.15 K)

### C5H11FO (±0.3 kcal/mol)

isomer: ΔH relative to the lowest isomer listed (kcal/mol)
C[C@H](F)CCCO: 0.0
CC[C@H](O)CCF: 0.7
CC[C@H](F)COC: 11.2

### C11H18F2N2O2 (±0.3 kcal/mol)

CC(=O)N[C@]1(C(F)F)CC[C@@H]2CNCC[C@H]2O1: 0.0
CC(=O)N[C@]1(C(F)F)CC[C@H]2CNCC[C@@H]2O1: 1.5
CC(=O)N[C@]1(C(F)F)CC[C@@H]2CNCC[C@@H]2O1: 2.8
CC(=O)N[C@]1(C(F)F)CC[C@H]2CNCC[C@H]2O1: 5.0

### C10H18O3 (±0.6 kcal/mol)

O=C(O)C[C@@H]1CC[C@@H](CCO)CC1: 0.0
CCO[C@H]1CCC[C@@H](C(=O)O)CC1: 11.8

### C9H14O2S (±0.2 kcal/mol)

C[S@](=O)CC(=O)/C=C/C1CCC1: 0.0
C[S@](=O)CC(=O)/C=C\C1CCC1: 3.0

### C7H8F2O3 (±0.2 kcal/mol)

O=C(O)CCC(=O)/C=C/C(F)F: 0.0
O=C(O)CCC(=O)/C=C\C(F)F: 1.4

### C8H15NO2 (±0.2 kcal/mol)

C=C(CO/C=C/OC)N(C)C: 0.0
C=C(CO/C=C\OC)N(C)C: 0.5